Relaxed molecules: computed positions (Å); atoms in no particular order

atom,x (Å),y (Å),z (Å)
H1,-0.433,0.247,2.930
C2,-0.413,-0.758,0.974
H3,0.679,1.065,0.965
C4,0.881,1.742,-1.558
H5,1.558,-0.307,0.277
C6,0.211,-0.524,-2.080
H7,-0.930,0.906,-1.002
C8,0.120,0.598,-1.049
O9,-1.683,-0.158,1.258
H10,-1.230,-1.409,2.916
C11,0.583,0.174,0.346
H12,-0.075,-0.245,-3.107
C13,-0.855,-0.567,2.352
O14,0.564,-1.639,-1.803
N15,1.506,2.625,-1.966
H16,-0.483,-1.750,0.545

Bonds of each atom but hydrogen, with their lengths:
C2: O9 1.433, C11 1.502, C13 1.460, H16 1.083
C4: C8 1.465, N15 1.156
C6: C8 1.526, H12 1.102, O14 1.202
C8: C4 1.465, C6 1.526, H7 1.095, C11 1.530
O9: C2 1.433, C13 1.432
C11: C2 1.502, H3 1.089, H5 1.089, C8 1.530
C13: H1 1.084, C2 1.460, O9 1.432, H10 1.081
O14: C6 1.202
N15: C4 1.156

Double bond: C6=O14
Triple bond: C4#N15

SMILES: N#C[C@@H](C=O)C[C@H]1CO1

Atoms in the order of the SMILES: N15, C4, C8, C6, O14, C11, C2, C13, O9


atom,x (Å),y (Å),z (Å)
H1,0.456,-2.391,0.828
H2,1.081,-0.443,-1.811
C3,-0.072,-1.489,0.539
H4,-2.561,-3.033,-0.902
H5,1.989,2.921,-0.389
C6,1.823,2.855,0.676
H7,-1.315,-3.710,0.171
C8,-1.333,-1.581,0.087
C9,-2.019,-2.890,0.033
C10,0.628,0.511,-2.039
N11,0.661,-0.346,0.726
C12,0.171,0.973,0.394
H13,-0.862,1.019,0.760
H14,-1.880,-0.706,-0.234
H15,2.376,3.529,1.314
H16,1.654,-0.441,0.827
C17,0.143,1.291,-1.078
C18,0.967,1.975,1.194
F19,-2.981,-3.002,1.051
H20,-0.324,2.237,-1.334
H21,0.828,1.919,2.267
H22,0.568,0.804,-3.077

Bonds of each atom but hydrogen, with their lengths:
C3: H1 1.084, C8 1.343, N11 1.371
C6: H5 1.080, H15 1.080, C18 1.332
C8: C3 1.343, C9 1.479, H14 1.081
C9: H4 1.090, H7 1.090, C8 1.479, F19 1.405
C10: H2 1.080, C17 1.329, H22 1.080
N11: C3 1.371, C12 1.446, H16 1.003
C12: N11 1.446, H13 1.097, C17 1.506, C18 1.509
C17: C10 1.329, C12 1.506, H20 1.086
C18: C6 1.332, C12 1.509, H21 1.083
F19: C9 1.405

Double bonds: C3=C8, C6=C18, C10=C17

SMILES: C=CC(C=C)N/C=C/CF

Atoms in the order of the SMILES: C6, C18, C12, C17, C10, N11, C3, C8, C9, F19


atom,x (Å),y (Å),z (Å)
H1,-1.364,-2.503,1.257
F2,-0.751,1.770,-2.288
N3,0.272,1.377,-0.223
C4,-0.377,-0.630,0.989
C5,0.216,-0.001,-0.032
H6,0.736,-0.572,-0.789
H7,0.137,-2.361,2.135
C8,0.439,1.827,-1.540
C9,-0.342,-2.124,1.182
H10,0.745,2.870,-1.549
H11,1.404,-3.989,-1.533
H12,-0.344,3.256,0.398
H13,-0.916,-0.076,1.744
H14,-0.184,2.061,1.691
C15,0.911,-3.452,-0.761
H16,1.158,1.199,-2.060
C17,0.345,-2.857,0.121
H18,-1.577,1.996,0.595
C19,-0.508,2.214,0.663

Bonds of each atom but hydrogen, with their lengths:
F2: C8 1.407
N3: C5 1.392, C8 1.402, C19 1.447
C4: C5 1.338, C9 1.507, H13 1.080
C5: N3 1.392, C4 1.338, H6 1.081
C8: F2 1.407, N3 1.402, H10 1.087, H16 1.087
C9: H1 1.093, C4 1.507, H7 1.093, C17 1.461
C15: H11 1.062, C17 1.205
C17: C9 1.461, C15 1.205
C19: N3 1.447, H12 1.088, H14 1.089, H18 1.093

Double bond: C4=C5
Triple bond: C15#C17

SMILES: C#CC/C=C/N(C)CF

Atoms in the order of the SMILES: C15, C17, C9, C4, C5, N3, C19, C8, F2


atom,x (Å),y (Å),z (Å)
O1,0.957,1.858,1.543
O2,-1.711,-0.127,2.047
C3,-0.013,-1.649,-1.560
C4,-0.388,-0.820,-0.517
H5,-0.733,-2.330,-1.995
C6,2.216,-0.729,-1.491
H7,1.088,-3.227,-3.287
C8,0.187,1.009,1.126
C9,1.836,0.101,-0.457
H10,2.640,-2.597,-3.227
H11,-3.526,1.398,2.948
H12,-1.136,3.122,2.080
H13,-1.397,-0.872,-0.136
C14,0.531,0.068,0.050
C15,-2.955,2.303,2.795
C16,1.293,-1.620,-2.057
H17,2.541,0.793,-0.020
C18,-1.180,0.940,1.818
N19,1.657,-2.414,-3.129
H20,3.227,-0.695,-1.874
C21,-1.741,2.244,2.246
H22,-3.390,3.244,3.098

Bonds of each atom but hydrogen, with their lengths:
O1: C8 1.220
O2: C18 1.214
C3: C4 1.384, H5 1.082, C16 1.398
C4: C3 1.384, H13 1.080, C14 1.398
C6: C9 1.379, C16 1.402, H20 1.082
C8: O1 1.220, C14 1.470, C18 1.534
C9: C6 1.379, C14 1.400, H17 1.080
C14: C4 1.398, C8 1.470, C9 1.400
C15: H11 1.081, C21 1.334, H22 1.080
C16: C3 1.398, C6 1.402, N19 1.383
C18: O2 1.214, C8 1.534, C21 1.483
N19: H7 1.005, H10 1.005, C16 1.383
C21: H12 1.079, C15 1.334, C18 1.483

Double bonds: O1=C8, O2=C18, C15=C21
Aromatic bonds: C3:C4, C3:C16, C4:C14, C6:C9, C6:C16, C9:C14

SMILES: C=CC(=O)C(=O)c1ccc(N)cc1

Atoms in the order of the SMILES: C15, C21, C18, O2, C8, O1, C14, C4, C3, C16, N19, C6, C9


atom,x (Å),y (Å),z (Å)
C1,-0.051,-3.638,-2.027
H2,-1.361,0.720,-0.972
H3,1.953,0.911,1.905
C4,-0.592,-0.052,-0.931
C5,0.599,0.982,3.581
H6,-0.616,-0.299,-3.032
C7,0.821,1.173,-2.574
H8,-0.531,-4.579,-1.920
H9,1.886,-1.134,-1.498
H10,1.709,-1.241,-3.236
H11,-2.140,0.006,1.035
O12,0.382,0.274,0.045
H13,-1.054,-1.015,-0.704
O14,1.977,1.308,-2.871
C15,-1.691,0.473,3.080
C16,-1.366,0.279,1.737
C17,0.937,0.792,2.252
C18,0.514,-2.582,-2.151
C19,0.139,-0.140,-2.260
H20,1.367,1.255,4.290
C21,-0.047,0.440,1.328
C22,1.160,-1.280,-2.296
H23,0.468,3.000,-2.715
O24,-0.042,2.207,-2.507
H25,-2.718,0.347,3.394
C26,-0.720,0.823,4.004
H27,-0.982,0.971,5.042

Bonds of each atom but hydrogen, with their lengths:
C1: H8 1.062, C18 1.204
C4: H2 1.090, O12 1.417, H13 1.092, C19 1.519
C5: C17 1.384, H20 1.080, C26 1.394
C7: O14 1.201, C19 1.513, O24 1.348
O12: C4 1.417, C21 1.363
O14: C7 1.201
C15: C16 1.395, H25 1.081, C26 1.385
C16: H11 1.080, C15 1.395, C21 1.390
C17: H3 1.080, C5 1.384, C21 1.395
C18: C1 1.204, C22 1.461
C19: C4 1.519, H6 1.091, C7 1.513, C22 1.531
C21: O12 1.363, C16 1.390, C17 1.395
C22: H9 1.089, H10 1.089, C18 1.461, C19 1.531
O24: C7 1.348, H23 0.966
C26: C5 1.394, C15 1.385, H27 1.081

Double bond: C7=O14
Triple bond: C1#C18
Aromatic bonds: C5:C17, C5:C26, C15:C16, C15:C26, C16:C21, C17:C21

SMILES: C#CC[C@@H](COc1ccccc1)C(=O)O

Atoms in the order of the SMILES: C1, C18, C22, C19, C4, O12, C21, C16, C15, C26, C5, C17, C7, O14, O24


atom,x (Å),y (Å),z (Å)
H1,0.259,-1.436,1.055
H2,-4.274,-1.492,-0.932
C3,-2.388,-0.439,-0.812
H4,-2.693,0.348,-1.488
H5,-1.326,-3.257,1.599
H6,4.899,2.056,0.899
C7,-0.218,0.701,-0.607
O8,3.591,0.594,1.311
C9,3.055,2.374,-0.199
C10,-1.104,-0.404,-0.258
C11,-2.867,-2.453,0.357
C12,1.030,0.908,-0.140
C13,3.901,1.618,0.733
F14,-3.719,-3.444,0.662
C15,-1.604,-2.460,0.926
C16,1.796,2.049,-0.573
H17,3.504,3.268,-0.610
H18,1.495,0.234,0.563
C19,-0.728,-1.433,0.615
C20,-3.280,-1.461,-0.511
H21,-0.625,1.420,-1.313
H22,1.298,2.712,-1.274

Bonds of each atom but hydrogen, with their lengths:
C3: H4 1.081, C10 1.399, C20 1.390
C7: C10 1.459, C12 1.348, H21 1.087
O8: C13 1.216
C9: C13 1.468, C16 1.353, H17 1.082
C10: C3 1.399, C7 1.459, C19 1.401
C11: F14 1.342, C15 1.385, C20 1.381
C12: C7 1.348, C16 1.441, H18 1.079
C13: H6 1.102, O8 1.216, C9 1.468
F14: C11 1.342
C15: H5 1.080, C11 1.385, C19 1.385
C16: C9 1.353, C12 1.441, H22 1.086
C19: H1 1.081, C10 1.401, C15 1.385
C20: H2 1.080, C3 1.390, C11 1.381

Double bonds: C7=C12, O8=C13, C9=C16
Aromatic bonds: C3:C10, C3:C20, C10:C19, C11:C15, C11:C20, C15:C19

SMILES: O=C/C=C\C=C\c1ccc(F)cc1

Atoms in the order of the SMILES: O8, C13, C9, C16, C12, C7, C10, C3, C20, C11, F14, C15, C19